Reaction enthalpies from bond strengths (calculated, isolated molecules, 298.15 K, bond dissociation enthalpies in kcal/mol, from a machine-learned potential, ±0.6 kcal/mol):

CC(=O)OC1CCN(N(C)C)CC1 + Br (hydrogen bromide) -> CBr (bromomethane) + CN(C)N1CCC(OC=O)CC1; broken C-C in CC(=O)OC1CCN(N(C)C)CC1 93.8, Br-H in Br (hydrogen bromide) 87.2; formed C-Br in CBr (bromomethane) 70.2, C-H in CN(C)N1CCC(OC=O)CC1 98.6; ΔH 181.0 - 168.8 = 12.2 kcal/mol

CC(=O)OC1CCN(O)CC1 + C (methane) -> CC(C)=O (acetone) + OC1CCN(O)CC1; broken C-O in CC(=O)OC1CCN(O)CC1 100.9, C-H in C (methane) 104.7; formed C-C in CC(C)=O (acetone) 84.2, O-H in OC1CCN(O)CC1 106.0; ΔH 205.6 - 190.2 = 15.4 kcal/mol

CC(=O)OC1CCNCC1 + N (ammonia) -> NC1CCNCC1 + CC(=O)O (acetic acid); broken C-O in CC(=O)OC1CCNCC1 90.9, N-H in N (ammonia) 107.2; formed C-N in NC1CCNCC1 86.3, O-H in CC(=O)O (acetic acid) 109.3; ΔH 198.1 - 195.6 = 2.5 kcal/mol

CC(=O)ON1CCC(C(C)=O)CC1 + O (water) -> CC(=O)C1CCN(O)CC1 + CC(=O)O (acetic acid); broken N-O in CC(=O)ON1CCC(C(C)=O)CC1 55.3, O-H in O (water) 118.6; formed N-O in CC(=O)C1CCN(O)CC1 63.8, O-H in CC(=O)O (acetic acid) 109.3; ΔH 173.9 - 173.1 = 0.8 kcal/mol